Effects of one substituent, calculated (isolated molecules, 298.15 K, ±0.5 kcal/mol):

Bond dissociation enthalpy:

substituent,molecule,product,bond dissociation enthalpy (kcal/mol)
2-oxopropyl,CC(=O)Cn1cccc1,CC(=O)Cn1[c]ccc1 + [H],119.8
propargyl,C#CCn1cccc1,C#CCn1[c]ccc1 + [H],120.0
ethynyl,C#Cn1cccc1,C#Cn1[c]ccc1 + [H],121.2
hydroxy,On1cccc1,On1[c]ccc1 + [H],121.3
cyano,N#Cn1cccc1,N#Cn1[c]ccc1 + [H],121.9

substituent,molecule,product,bond dissociation enthalpy (kcal/mol)
ethyl,C#Cc1cccc(S(=O)(=O)NCCC)c1,C#Cc1cccc(S(=O)(=O)[N]CCC)c1 + [H],102.7
ethynyl,C#CCNS(=O)(=O)c1cccc(C#C)c1,C#CC[N]S(=O)(=O)c1cccc(C#C)c1 + [H],102.9
carboxy,C#Cc1cccc(S(=O)(=O)NCC(=O)O)c1,C#Cc1cccc(S(=O)(=O)[N]CC(=O)O)c1 + [H],104.0
acetyl,C#Cc1cccc(S(=O)(=O)NCC(C)=O)c1,C#Cc1cccc(S(=O)(=O)[N]CC(C)=O)c1 + [H],105.9
acetamido,C#Cc1cccc(S(=O)(=O)NCNC(C)=O)c1,C#Cc1cccc(S(=O)(=O)[N]CNC(C)=O)c1 + [H],107.8

Proton affinity:

substituent,molecule,product,proton affinity (kcal/mol)
nitro,O=C(C[N+](=O)[O-])NCO,O=[N+]([O-])CC(=[OH+])NCO,198.2
vinyl,C=CCC(=O)NCO,C=CCC(=[OH+])NCO,210.1
acetoxy,CC(=O)OCC(=O)NCO,CC(=O)OCC(=[OH+])NCO,211.3
ethyl,CCCC(=O)NCO,CCCC(=[OH+])NCO,211.7
tert-butyl,CC(C)(C)CC(=O)NCO,CC(C)(C)CC(=[OH+])NCO,212.9